# Bond strengths (calculated, isolated molecules, 298.15 K, from a machine-learned potential, ±2 kJ/mol)

## O=Cc1cnc(O)cn1

{"bond": "C-C", "radicals_formed": "[CH]=O (formyl radical) + Oc1cn[c]cn1", "bond_dissociation_enthalpy_kj_per_mol": 401}
{"bond": "C-O", "radicals_formed": "O=Cc1cn[c]cn1 + [OH] (hydroxyl radical)", "bond_dissociation_enthalpy_kj_per_mol": 484}
{"bond": "C-H", "radicals_formed": "O=[C]c1cnc(O)cn1 + [H] (hydrogen atom)", "bond_dissociation_enthalpy_kj_per_mol": 389}
{"bond": "C-H", "radicals_formed": "O=Cc1[c]nc(O)cn1 + [H] (hydrogen atom)", "bond_dissociation_enthalpy_kj_per_mol": 462}
{"bond": "O-H", "radicals_formed": "[O]c1cnc(C=O)cn1 + [H] (hydrogen atom)", "bond_dissociation_enthalpy_kj_per_mol": 407}
{"bond": "C-H", "radicals_formed": "O=Cc1cnc(O)[c]n1 + [H] (hydrogen atom)", "bond_dissociation_enthalpy_kj_per_mol": 455}

## CCC1CCCC1C#N

{"bond": "C-C", "radicals_formed": "[CH3] (methyl radical) + [CH2]C1CCCC1C#N", "bond_dissociation_enthalpy_kj_per_mol": 376}
{"bond": "C-C", "radicals_formed": "[CH2]C (ethyl radical) + N#CC1[CH]CCC1", "bond_dissociation_enthalpy_kj_per_mol": 364}
{"bond": "C-C", "radicals_formed": "CCC1[CH]CCC1 + [C]#N", "bond_dissociation_enthalpy_kj_per_mol": 497}
{"bond": "C-H", "radicals_formed": "[CH2]CC1CCCC1C#N + [H] (hydrogen atom)", "bond_dissociation_enthalpy_kj_per_mol": 424}
{"bond": "C-H", "radicals_formed": "C[CH]C1CCCC1C#N + [H] (hydrogen atom)", "bond_dissociation_enthalpy_kj_per_mol": 415}
{"bond": "C-H", "radicals_formed": "CC[C]1CCCC1C#N + [H] (hydrogen atom)", "bond_dissociation_enthalpy_kj_per_mol": 402}
{"bond": "C-H", "radicals_formed": "CCC1[CH]CCC1C#N + [H] (hydrogen atom)", "bond_dissociation_enthalpy_kj_per_mol": 406}
{"bond": "C-H", "radicals_formed": "CCC1C[CH]CC1C#N + [H] (hydrogen atom)", "bond_dissociation_enthalpy_kj_per_mol": 403}
{"bond": "C-H", "radicals_formed": "CCC1CC[CH]C1C#N + [H] (hydrogen atom)", "bond_dissociation_enthalpy_kj_per_mol": 409}
{"bond": "C-H", "radicals_formed": "CCC1CCC[C]1C#N + [H] (hydrogen atom)", "bond_dissociation_enthalpy_kj_per_mol": 369}

## CC=CC(O)C(C)(C)C

{"bond": "C-C", "radicals_formed": "[CH3] (methyl radical) + [CH]=CC(O)C(C)(C)C", "bond_dissociation_enthalpy_kj_per_mol": 426}
{"bond": "C-C", "radicals_formed": "[CH]=CC + CC(C)(C)[CH]O", "bond_dissociation_enthalpy_kj_per_mol": 410}
{"bond": "C-O", "radicals_formed": "CC=C[CH]C(C)(C)C + [OH] (hydroxyl radical)", "bond_dissociation_enthalpy_kj_per_mol": 342}
{"bond": "C-C", "radicals_formed": "CC=C[CH]O + C[C](C)C (tert-butyl radical)", "bond_dissociation_enthalpy_kj_per_mol": 289}
{"bond": "C-C", "radicals_formed": "CC=CC(O)[C](C)C + [CH3] (methyl radical)", "bond_dissociation_enthalpy_kj_per_mol": 367}
{"bond": "C-H", "radicals_formed": "[CH2]C=CC(O)C(C)(C)C + [H] (hydrogen atom)", "bond_dissociation_enthalpy_kj_per_mol": 368}
{"bond": "C-H", "radicals_formed": "C[C]=CC(O)C(C)(C)C + [H] (hydrogen atom)", "bond_dissociation_enthalpy_kj_per_mol": 453}
{"bond": "C-H", "radicals_formed": "CC=[C]C(O)C(C)(C)C + [H] (hydrogen atom)", "bond_dissociation_enthalpy_kj_per_mol": 457}
{"bond": "C-H", "radicals_formed": "CC=C[C](O)C(C)(C)C + [H] (hydrogen atom)", "bond_dissociation_enthalpy_kj_per_mol": 337}
{"bond": "O-H", "radicals_formed": "CC=CC([O])C(C)(C)C + [H] (hydrogen atom)", "bond_dissociation_enthalpy_kj_per_mol": 445}
{"bond": "C-H", "radicals_formed": "[CH2]C(C)(C)C(O)C=CC + [H] (hydrogen atom)", "bond_dissociation_enthalpy_kj_per_mol": 429}

## O=C(O)C(CCl)c1cccs1

{"bond": "C-O", "radicals_formed": "O=[C]C(CCl)c1cccs1 + [OH] (hydroxyl radical)", "bond_dissociation_enthalpy_kj_per_mol": 459}
{"bond": "C-C", "radicals_formed": "O=[C]O + ClC[CH]c1cccs1", "bond_dissociation_enthalpy_kj_per_mol": 315}
{"bond": "C-C", "radicals_formed": "O=C(O)[CH]c1cccs1 + [CH2]Cl", "bond_dissociation_enthalpy_kj_per_mol": 278}
{"bond": "C-Cl", "radicals_formed": "[CH2]C(C(=O)O)c1cccs1 + [Cl] (chlorine atom)", "bond_dissociation_enthalpy_kj_per_mol": 358}
{"bond": "C-C", "radicals_formed": "O=C(O)[CH]CCl + [c]1cccs1", "bond_dissociation_enthalpy_kj_per_mol": 423}
{"bond": "O-H", "radicals_formed": "[O]C(=O)C(CCl)c1cccs1 + [H] (hydrogen atom)", "bond_dissociation_enthalpy_kj_per_mol": 464}
{"bond": "C-H", "radicals_formed": "O=C(O)[C](CCl)c1cccs1 + [H] (hydrogen atom)", "bond_dissociation_enthalpy_kj_per_mol": 335}
{"bond": "C-H", "radicals_formed": "O=C(O)C([CH]Cl)c1cccs1 + [H] (hydrogen atom)", "bond_dissociation_enthalpy_kj_per_mol": 415}
{"bond": "C-H", "radicals_formed": "O=C(O)C(CCl)c1[c]ccs1 + [H] (hydrogen atom)", "bond_dissociation_enthalpy_kj_per_mol": 485}
{"bond": "C-H", "radicals_formed": "O=C(O)C(CCl)c1c[c]cs1 + [H] (hydrogen atom)", "bond_dissociation_enthalpy_kj_per_mol": 484}
{"bond": "C-H", "radicals_formed": "O=C(O)C(CCl)c1cc[c]s1 + [H] (hydrogen atom)", "bond_dissociation_enthalpy_kj_per_mol": 493}